## Tautomeric equilibria, computed (isolated molecules, 298.15 K, machine-learned potential, ±0.03 eV)

tautomer A: tautomer B | ΔH (A to B) (eV) | ΔG (A to B) (eV)
C=CCC(=O)C=CC(C)=O: C=CC=C(O)C=CC(=C)O | 0.474 | 0.518
C=CCC(=O)C=CC(C)=O: CC=CC(=O)C=CC(C)=O | -0.175 | -0.181
C=CCC(=O)C=CC(C)=O: C=C(O)C=CC(=O)C=CC | 0.105 | 0.166
C=CCC(=O)C=CC(C)=O: C=CCC(=O)C=CC(=C)O | 0.321 | 0.379
COC(=O)c1ccc(OC)[nH]1: COC1=NC(=C(O)OC)C=C1 | 1.007 | 1.017
COC(=O)c1ccc(OC)[nH]1: COC(=O)C1C=CC(OC)=N1 | 0.506 | 0.507
CC(Oc1ccccc1)C(C)c1cnccn1: CC(=C1C=NC=CN1)C(C)Oc1ccccc1 | 0.846 | 0.824
CC(C)(C)c1cccc2cc(C(=O)O)[nH]c12: CC(C)(C)c1cccc2c1=NC(=C(O)O)C=2 | 1.356 | 1.372
CC(C)(C)c1cccc2cc(C(=O)O)[nH]c12: CC(C)(C)c1cccc2c1=NC(C(=O)O)C=2 | 1.351 | 1.348
C=CC(F)(B(O)O)C(C)(CF)c1ncnc(C=NO)n1: C=CC(F)(B(O)O)C(C)(CF)C1=NC=NC(=CN=O)N1 | 0.755 | 0.774
C=CC(F)(B(O)O)C(C)(CF)c1ncnc(C=NO)n1: C=CC(F)(B(O)O)C(C)(CF)C1=NC(=C=NO)NC=N1 | 1.651 | 1.595
C=CC(F)(B(O)O)C(C)(CF)c1ncnc(C=NO)n1: C=CC(F)(B(O)O)C(C)(CF)C1=NC=NC(=C=NO)N1 | 1.918 | 1.855
C=CC(F)(B(O)O)C(C)(CF)c1ncnc(C=NO)n1: C=CC(F)(B(O)O)C(C)(CF)C1=NC(=C=NO)N=CN1 | 1.596 | 1.561
N#Cc1ccc2nc(C(F)(F)F)[nH]c2c1: N#Cc1ccc2[nH]c(C(F)(F)F)nc2c1 | -0.003 | -0.004
O=CCC=Cc1cccc(CO)c1: OC=CC=Cc1cccc(CO)c1 | 0.129 | 0.142